Conformers (computed, gas phase, atoms numbered as in the SMILES, hydrogens last, machine-learned potential, ±0.1 kcal/mol)

FC(F)[C@@H]1O[C@H]1CCl:

conformer: shape, ΔE (kcal/mol)
1: F1-C2-C4-O5 161°; O5-C6-C7-Cl8 162°, 0.00
2: F1-C2-C4-O5 55°; O5-C6-C7-Cl8 -81°, 0.66
3: F1-C2-C4-O5 -76°; O5-C6-C7-Cl8 -82°, 1.75

C=CO[C@@H](/C=C/c1ccc(C(F)(F)F)cc1)SC:

1: C1-C2-O3-C4 4°; C2-O3-C4-C5 160°; O3-C4-C5-C6 7°; C5-C6-C7-C8 -171°; C9-C10-C11-F12 51°, 0.00
2: C1-C2-O3-C4 172°; C2-O3-C4-C5 171°; O3-C4-C5-C6 8°; C5-C6-C7-C8 -175°; C9-C10-C11-F12 44°, 0.08
3: C1-C2-O3-C4 -8°; C2-O3-C4-C5 82°; O3-C4-C5-C6 9°; C5-C6-C7-C8 163°; C9-C10-C11-F12 14°, 0.71
4: C1-C2-O3-C4 -9°; C2-O3-C4-C5 83°; O3-C4-C5-C6 10°; C5-C6-C7-C8 -17°; C9-C10-C11-F12 -177°, 0.91
5: C1-C2-O3-C4 175°; C2-O3-C4-C5 -69°; O3-C4-C5-C6 -7°; C5-C6-C7-C8 13°; C9-C10-C11-F12 -16°, 1.29

CN(C[Si](C)(C)C)c1cc(F)cc(N)c1[N+](=O)[O-]:

1: C1-N2-C3-Si4 101°; N2-C3-Si4-C5 57°; C1-N2-C8-C9 153°; C12-C13-N14-H35 -157°; C13-C15-N16-O17 -46°; hydrogen bond N14-H···O17 2.00 Å, 0.00
2: C1-N2-C3-Si4 -77°; N2-C3-Si4-C5 -11°; C1-N2-C8-C9 -6°; C12-C13-N14-H35 -156°; C13-C15-N16-O17 -46°; hydrogen bond N14-H···O17 2.00 Å, 0.38
3: C1-N2-C3-Si4 168°; N2-C3-Si4-C5 -54°; C1-N2-C8-C9 81°; C12-C13-N14-H35 17°; C13-C15-N16-O17 51°; hydrogen bond N14-H···O17 2.10 Å, 1.09
4: C1-N2-C3-Si4 -157°; N2-C3-Si4-C5 55°; C1-N2-C8-C9 80°; C12-C13-N14-H35 154°; C13-C15-N16-O17 -131°; hydrogen bond N14-H···O18 2.04 Å, 2.05
5: C1-N2-C3-Si4 -82°; N2-C3-Si4-C5 72°; C1-N2-C8-C9 -86°; C12-C13-N14-H35 -151°; C13-C15-N16-O17 131°; hydrogen bond N14-H···O18 2.07 Å, 2.57

C[C@@H](/C=C/Cl)Oc1nncs1:

1: C1-C2-C3-C4 -136°; C1-C2-O6-C7 159°; C2-O6-C7-N8 -7°, 0.00
2: C1-C2-C3-C4 -119°; C1-C2-O6-C7 81°; C2-O6-C7-N8 2°, 1.00
3: C1-C2-C3-C4 121°; C1-C2-O6-C7 80°; C2-O6-C7-N8 1°, 1.17
4: C1-C2-C3-C4 -2°; C1-C2-O6-C7 159°; C2-O6-C7-N8 -1°, 1.42
5: C1-C2-C3-C4 -6°; C1-C2-O6-C7 80°; C2-O6-C7-N8 1°, 1.60